A relaxed molecule: computed positions (pm); atoms in the order of the SMILES, hydrogens last

atom	x (pm)	y (pm)	z (pm)
C1	-447.2	230.4	290.3
O2	-345.3	132.7	298.2
C3	-245.3	140.6	206.8
C4	-235.0	239.4	109.4
C5	-127.4	237.0	20.8
C6	-30.0	138.0	27.3
C7	81.2	138.7	-68.7
C8	179.0	51.2	-71.7
C9	274.2	-39.0	-75.0
C10	266.7	-164.0	-152.1
C11	154.7	-198.7	-227.9
C12	155.0	-318.6	-297.2
N13	256.9	-405.4	-296.9
C14	363.4	-371.4	-224.3
C15	373.2	-253.7	-151.1
C16	-42.2	39.3	126.1
C17	-148.0	40.4	214.6
H18	-517.2	207.0	369.7
H19	-498.4	226.1	194.0
H20	-407.0	330.6	305.6
H21	-308.7	317.7	101.1
H22	-119.6	314.2	-54.6
H23	81.4	218.3	-142.6
H24	365.1	-21.9	-18.1
H25	69.0	-133.1	-232.2
H26	69.0	-347.1	-356.4
H27	445.5	-442.0	-224.4
H28	462.7	-232.3	-94.3
H29	32.4	-38.9	132.6
H30	-158.1	-35.3	290.9

Bonds of each atom but hydrogen, with their lengths:
C1: O2 141.4, H18 108.4, H19 109.1, H20 109.0
O2: C1 141.4, C3 135.7
C3: O2 135.7, C4 139.1, C17 139.9
C4: C3 139.1, C5 139.4, H21 107.8
C5: C4 139.4, C6 139.0, H22 108.2
C6: C5 139.0, C7 146.9, C16 140.2
C7: C6 146.9, C8 131.3, H23 108.6
C8: C7 131.3, C9 131.2
C9: C8 131.2, C10 147.1, H24 108.6
C10: C9 147.1, C11 139.6, C15 139.2
C11: C10 139.6, C12 138.5, H25 108.0
C12: C11 138.5, N13 133.9, H26 108.2
N13: C12 133.9, C14 133.3
C14: N13 133.3, C15 139.0, H27 108.3
C15: C10 139.2, C14 139.0, H28 108.1
C16: C6 140.2, C17 137.9, H29 108.3
C17: C3 139.9, C16 137.9, H30 108.0

Double bonds: C7=C8, C8=C9
Aromatic bonds: C3:C4, C3:C17, C4:C5, C5:C6, C6:C16, C10:C11, C10:C15, C11:C12, C12:N13, N13:C14, C14:C15, C16:C17

SMILES: COc1ccc(C=C=Cc2ccncc2)cc1